**Tautomers (computed, gas phase, 298.15 K, ±0.7 kcal/mol)**

tautomer A,tautomer B,ΔH (A to B) (kcal/mol),ΔG (A to B) (kcal/mol)
O=S(=O)(Nc1ccnnc1)c1cc2c(c3ccccc13)CCS2,O=S(=O)(N=c1cc[nH]nc1)c1cc2c(c3ccccc13)CCS2,1.9,1.5
CCC(C)(CCO)CC(=O)c1cc[nH]n1,CCC(C)(C=C(O)c1ccn[nH]1)CCO,11.5,11.2
CCC(C)(CCO)CC(=O)c1cc[nH]n1,CCC(C)(CCO)CC(O)=C1C=CN=N1,25.0,25.4
CCC(C)(CCO)CC(=O)c1cc[nH]n1,CCC(C)(CCO)CC(=O)C1C=CN=N1,34.2,33.2
CCC(C)(CCO)CC(=O)c1cc[nH]n1,CCC(C)(C=C(O)c1cc[nH]n1)CCO,10.1,9.9
CP(C)C1C(=O)OCC1C=O,CP(C)C1C(=O)OCC1=CO,4.9,4.9
CP(C)C1C(=O)OCC1C=O,CP(C)C1=C(O)OCC1=CO,22.5,21.5
CP(C)C1C(=O)OCC1C=O,CP(C)C1=C(O)OCC1C=O,17.7,17.1
Cc1cccc(C(=O)CCc2ccccc2)c1,Cc1cccc(C(O)=CCc2ccccc2)c1,11.0,10.7